Geometry (calculated, gas phase, Å, at the energy minimum)

10
CH4BFO3
H 1.30 -0.85 -0.89
H -2.26 0.59 1.01
B -0.64 0.59 -0.05
H 0.90 -2.26 0.18
O -1.81 1.15 0.37
H -0.21 2.10 -1.19
F 1.89 -0.74 1.01
O 0.15 1.25 -0.95
C 0.96 -1.18 0.09
O -0.28 -0.65 0.41

Structure: OB(O)OCF

23
C10H11NO
C 0.25 -0.29 0.15
N -2.35 3.50 -1.10
C 2.62 -0.38 0.69
H -0.64 -2.21 -0.27
H -2.88 2.85 0.79
H -3.21 4.02 -1.21
C -1.01 0.43 -0.07
H 3.53 0.14 0.96
H -3.26 1.66 -0.45
C 1.43 -3.88 0.04
H -1.84 -0.18 -0.41
H -0.41 2.40 0.43
H 3.52 -2.34 0.70
C 1.43 -2.41 0.20
H 1.47 1.42 0.60
C 0.26 -1.68 -0.00
H 2.41 -4.36 0.22
C 2.61 -1.76 0.55
C -2.52 2.41 -0.14
H -2.11 3.12 -2.01
C -1.21 1.74 0.11
C 1.45 0.34 0.50
O 0.46 -4.54 -0.27

Structure: NC/C=C/c1cccc(C=O)c1